Conformers of C[C@@H]1[C@@H](/C=N\O)[C@H](O)CO[C@H]2CCC[C@]21P(C)C, calculated (isolated molecules, atoms numbered as in the SMILES, hydrogens last, ±0.004 eV)

conformer: shape | ΔE (eV)
1: C2-C3-C4-N5 58°; C4-N5-O6-H25 -180°; C3-C7-O8-H27 -14°; C14-C15-P16-C17 -61° | 0.000
2: C2-C3-C4-N5 69°; C4-N5-O6-H25 179°; C3-C7-O8-H27 -60°; C14-C15-P16-C17 -51° | 0.017
3: C2-C3-C4-N5 -153°; C4-N5-O6-H25 179°; C3-C7-O8-H27 -49°; C14-C15-P16-C17 -66° | 0.021
4: C2-C3-C4-N5 -153°; C4-N5-O6-H25 178°; C3-C7-O8-H27 163°; C14-C15-P16-C17 27° | 0.039